Bond lengths and angles of CO[C@@]1(C)[C@H](O)CCC[C@@H]1NN, computed (isolated molecules, atoms numbered as in the SMILES, hydrogens last)

bond: length (Å)
- C1-O2: 1.416
- O2-C3: 1.443
- C3-C4: 1.520
- C3-C5: 1.534
- C5-O6: 1.414
- C5-C7: 1.516
- C7-C8: 1.526
- C8-C9: 1.526
- C9-C10: 1.526
- C10-N11: 1.456
- N11-N12: 1.425
- C10-C3: 1.533
- C1-H13: 1.092
- C1-H14: 1.086
- C1-H15: 1.092
- C4-H16: 1.086
- C4-H17: 1.087
- C4-H18: 1.086
- C5-H19: 1.098
- O6-H20: 0.962
- C7-H21: 1.091
- C7-H22: 1.090
- C8-H23: 1.094
- C8-H24: 1.090
- C9-H25: 1.091
- C9-H26: 1.091
- C10-H27: 1.105
- N11-H28: 1.011
- N12-H29: 1.018
- N12-H30: 1.010

angle: value (degrees)
- C1-O2-C3: 117.8
- O2-C3-C4: 103.0
- O2-C3-C5: 108.9
- O2-C3-C10: 111.6
- C4-C3-C5: 112.2
- C4-C3-C10: 112.7
- C5-C3-C10: 108.4
- C3-C5-O6: 111.2
- C3-C5-C7: 112.0
- O6-C5-C7: 109.2
- C5-C7-C8: 110.1
- C7-C8-C9: 111.5
- C8-C9-C10: 111.3
- C9-C10-N11: 111.6